Conformers of O=C(c1cnccc1Cl)[C@H]1C[C@H]2CCC[C@H]2O1 (computed, gas phase, atoms numbered as in the SMILES, hydrogens last, from a machine-learned potential, ±0.4 kJ/mol)

conformer	shape	energy above the lowest (kJ/mol)
1	O1-C2-C3-C4 -42°; O1-C2-C10-C11 30°	0.00
2	O1-C2-C3-C4 -47°; O1-C2-C10-C11 39°	3.64
3	O1-C2-C3-C4 137°; O1-C2-C10-C11 41°	5.66
4	O1-C2-C3-C4 118°; O1-C2-C10-C11 102°	7.41
5	O1-C2-C3-C4 36°; O1-C2-C10-C11 -124°	10.21